Conformers (computed, gas phase, atoms numbered as in the SMILES, hydrogens last, from a machine-learned potential, ±0.1 kcal/mol)

O/N=C/c1cc(Oc2nnon2)c(F)nn1:

conformer,shape,energy above the lowest (kcal/mol)
1,H17-O1-N2-C3 180°; N2-C3-C4-C5 1°; C5-C6-O7-C8 122°; C6-O7-C8-N9 167°,0.00
2,H17-O1-N2-C3 -180°; N2-C3-C4-C5 0°; C5-C6-O7-C8 -131°; C6-O7-C8-N9 25°,0.41
3,H17-O1-N2-C3 -180°; N2-C3-C4-C5 180°; C5-C6-O7-C8 -122°; C6-O7-C8-N9 -167°,5.31

O/N=C\c1cc(Oc2nnon2)c(F)nn1:

conformer,shape,energy above the lowest (kcal/mol)
1,H17-O1-N2-C3 180°; N2-C3-C4-C5 0°; C5-C6-O7-C8 119°; C6-O7-C8-N9 170°,0.00
2,H17-O1-N2-C3 180°; N2-C3-C4-C5 0°; C5-C6-O7-C8 -131°; C6-O7-C8-N9 26°,0.42
3,H17-O1-N2-C3 -180°; N2-C3-C4-C5 -3°; C5-C6-O7-C8 -19°; C6-O7-C8-N9 -54°,0.76
4,H17-O1-N2-C3 0°; N2-C3-C4-C5 180°; C5-C6-O7-C8 -121°; C6-O7-C8-N9 -169°; hydrogen bond O1-H···N16 1.76 Å,1.41

CN(c1ccccc1)c1c(OC(F)(F)F)cccc1C(F)F:

conformer,shape,energy above the lowest (kcal/mol)
1,C1-N2-C3-C4 176°; C1-N2-C9-C10 -82°; C9-C10-O11-C12 -139°; C10-O11-C12-F13 164°; C18-C19-C20-F21 102°,0.00
2,C1-N2-C3-C4 -179°; C1-N2-C9-C10 -98°; C9-C10-O11-C12 107°; C10-O11-C12-F13 66°; C18-C19-C20-F21 94°,0.46
3,C1-N2-C3-C4 -12°; C1-N2-C9-C10 -63°; C9-C10-O11-C12 131°; C10-O11-C12-F13 -45°; C18-C19-C20-F21 60°,1.47
4,C1-N2-C3-C4 -171°; C1-N2-C9-C10 75°; C9-C10-O11-C12 73°; C10-O11-C12-F13 9°; C18-C19-C20-F21 -121°,1.54

CC#C[C@@H](CN)CCc1ccccc1:

conformer,shape,energy above the lowest (kcal/mol)
1,C3-C4-C5-N6 -58°; C4-C5-N6-H21 56°; C3-C4-C7-C8 60°; C4-C7-C8-C9 61°; C7-C8-C9-C10 -99°,0.00
2,C3-C4-C5-N6 -57°; C4-C5-N6-H21 55°; C3-C4-C7-C8 62°; C4-C7-C8-C9 -178°; C7-C8-C9-C10 -99°,0.85
3,C3-C4-C5-N6 -172°; C4-C5-N6-H21 56°; C3-C4-C7-C8 60°; C4-C7-C8-C9 61°; C7-C8-C9-C10 78°,1.03
4,C3-C4-C5-N6 66°; C4-C5-N6-H21 -62°; C3-C4-C7-C8 179°; C4-C7-C8-C9 -57°; C7-C8-C9-C10 -62°,1.44
5,C3-C4-C5-N6 -60°; C4-C5-N6-H21 57°; C3-C4-C7-C8 -60°; C4-C7-C8-C9 176°; C7-C8-C9-C10 -85°,1.61

COc1ccc(C(N)=O)nn1:

conformer,shape,energy above the lowest (kcal/mol)
1,C1-O2-C3-C4 180°; C5-C6-C7-N8 -179°; C6-C7-N8-H17 0°,0.00
2,C1-O2-C3-C4 0°; C5-C6-C7-N8 180°; C6-C7-N8-H17 -1°,4.92

NC(=O)c1ccc(F)cc1CCO:

conformer,shape,energy above the lowest (kcal/mol)
1,H14-N1-C2-O3 -4°; N1-C2-C4-C5 41°; C9-C10-C11-C12 81°; C10-C11-C12-O13 54°; C11-C12-O13-H23 34°; hydrogen bond O13-H···O3 1.87 Å,0.00
2,H14-N1-C2-O3 9°; N1-C2-C4-C5 -35°; C9-C10-C11-C12 101°; C10-C11-C12-O13 64°; C11-C12-O13-H23 52°; hydrogen bond O13-H···O3 2.24 Å,1.79
3,H14-N1-C2-O3 -8°; N1-C2-C4-C5 36°; C9-C10-C11-C12 89°; C10-C11-C12-O13 171°; C11-C12-O13-H23 -73°,2.60